Computed interaction energies of [C-]#N and C=CC=O, N···H (isolated molecules, molecules kept rigid in the shapes that they have in contact, zero with the same shapes far apart, ±0.4 kJ/mol)

distance (Å): energy (kJ/mol)
1.88: -44.8
2.08: -54.8
2.28: -57.2
2.48: -55.7
2.68: -52.1
2.98: -45.5
3.28: -38.8
3.78: -29.2
4.28: -22.0
5.28: -12.8
6.28: -7.8
8.28: -3.3